A relaxed molecule, calculated positions (Å). Atoms in the order of the SMILES, hydrogens last

## F[C@@H](Cl)CCC1CCC1

21
F[C@@H](Cl)CCC1CCC1
F -3.928 -1.049 -0.637
C -2.625 -1.345 -0.922
Cl -2.376 -1.095 -2.666
C -1.713 -0.475 -0.099
C -0.240 -0.832 -0.242
C 0.632 0.058 0.616
C 0.738 1.559 0.259
C 2.229 1.500 0.658
C 2.167 -0.031 0.465
H -2.477 -2.408 -0.743
H -2.026 -0.595 0.941
H -1.889 0.565 -0.379
H -0.087 -1.879 0.035
H 0.063 -0.729 -1.286
H 0.360 -0.048 1.670
H 0.624 1.699 -0.818
H 0.092 2.262 0.780
H 2.365 1.759 1.706
H 2.940 2.060 0.057
H 2.717 -0.663 1.161
H 2.432 -0.309 -0.555

Angles: F1–C2–Cl3 108°, F1–C2–C4 110°, Cl3–C2–C4 112°, C2–C4–C5 114°, C4–C5–C6 111°, C5–C6–C7 119°, C5–C6–C9 119°, C7–C6–C9 88°, C6–C7–C8 88°, C7–C8–C9 88°, C6–C9–C8 88°

C2 [C@@H]: H10, Cl3, C4 clockwise seen from F1